Vibrations, calculated (isolated molecules, harmonic)

C=C[C@@H](C)C[C@H](C=C)c1ccc(F)cc1, C14H17F:

Frequencies (harmonic, cm-1): 30, 39, 54, 70, 84, 110, 149, 184, 221, 232, 266, 291, 326, 350, 377, 390, 422, 432, 454, 503, 542, 575, 644, 668, 696, 731, 765, 827, 830, 845, 852, 923, 934, 937, 952, 956, 967, 975, 998, 1015, 1023, 1034, 1053, 1099, 1106, 1139, 1149, 1177, 1190, 1225, 1244, 1264, 1275, 1306, 1318, 1321, 1325, 1332, 1351, 1374, 1381, 1410, 1447, 1462, 1463, 1487, 1503, 1508, 1550, 1643, 1657, 1689, 1691, 3018, 3029, 3036, 3048, 3066, 3102, 3118, 3121, 3136, 3140, 3145, 3178, 3182, 3213, 3214, 3231, 3236
Zero-point energy: 170.2 kcal/mol
Entropy at 298.15 K (vibrations below 60 cm^-1 counted as 60): 518.1 J/(mol K)
Rotational constants (GHz): 0.738, 0.392, 0.326

C=C[C@@H](C)C[C@H](C=C)c1ccc(OC)cc1, C15H20O:

Frequencies (harmonic, cm-1): 29, 45, 47, 81, 87, 102, 138, 139, 172, 198, 233, 252, 268, 278, 301, 334, 340, 375, 424, 451, 476, 491, 514, 555, 579, 646, 651, 698, 737, 766, 822, 826, 841, 848, 928, 935, 938, 949, 962, 971, 977, 995, 1020, 1026, 1028, 1032, 1084, 1088, 1123, 1127, 1155, 1183, 1191, 1196, 1212, 1226, 1247, 1281, 1289, 1308, 1320, 1329, 1334, 1342, 1356, 1370, 1390, 1409, 1453, 1456, 1462, 1480, 1488, 1503, 1506, 1507, 1518, 1553, 1629, 1662, 1686, 1691, 3014, 3020, 3022, 3028, 3039, 3064, 3087, 3101, 3117, 3120, 3140, 3142, 3156, 3156, 3172, 3178, 3204, 3218, 3231, 3239
Zero-point energy: 196.0 kcal/mol
Entropy at 298.15 K (vibrations below 60 cm^-1 counted as 60): 545.6 J/(mol K)
Rotational constants (GHz): 0.724, 0.314, 0.265

C=C[C@@H](C)C[C@@H](Cl)C=C, C8H13Cl:

Frequencies (harmonic, cm-1): 38, 73, 79, 113, 151, 234, 250, 289, 301, 323, 334, 410, 474, 521, 642, 694, 727, 829, 914, 942, 944, 949, 963, 998, 1015, 1023, 1060, 1108, 1138, 1162, 1196, 1242, 1274, 1289, 1319, 1321, 1339, 1359, 1391, 1412, 1463, 1464, 1476, 1503, 1508, 1691, 1693, 3017, 3030, 3058, 3072, 3104, 3107, 3120, 3121, 3143, 3147, 3164, 3235, 3242
Zero-point energy: 118.9 kcal/mol
Entropy at 298.15 K (vibrations below 60 cm^-1 counted as 60): 431.5 J/(mol K)
Rotational constants (GHz): 1.731, 0.801, 0.758

C=C[C@@H](C)C[C@H](Cl)C=C, C8H13Cl:

Frequencies (harmonic, cm-1): 42, 85, 89, 106, 156, 234, 241, 285, 308, 321, 333, 378, 466, 528, 650, 695, 795, 832, 862, 938, 946, 952, 958, 999, 1015, 1024, 1056, 1104, 1125, 1171, 1202, 1242, 1264, 1303, 1319, 1321, 1339, 1363, 1379, 1411, 1463, 1464, 1488, 1504, 1508, 1690, 1692, 3031, 3034, 3044, 3082, 3106, 3111, 3121, 3124, 3143, 3146, 3160, 3234, 3242
Zero-point energy: 119.0 kcal/mol
Entropy at 298.15 K (vibrations below 60 cm^-1 counted as 60): 430.2 J/(mol K)
Rotational constants (GHz): 1.725, 0.845, 0.693